Reaction enthalpies from bond strengths, calculated (isolated molecules, 298.15 K, bond dissociation enthalpies in kJ/mol, ±2 kJ/mol)

CC(=O)Oc1ccc2nc(C#N)[nH]c2c1 + BrBr (bromine) -> CC(=O)OBr + N#Cc1nc2ccc(Br)cc2[nH]1: ΔH 90 kJ/mol
  broken: O-C in CC(=O)Oc1ccc2nc(C#N)[nH]c2c1 418, Br-Br in BrBr (bromine) 192
  formed: O-Br in CC(=O)OBr 178, C-Br in N#Cc1nc2ccc(Br)cc2[nH]1 342

CC(=O)CC(=O)CC=O + [H][H] (hydrogen) -> O=CCC=O + CC(C)=O (acetone): ΔH -10 kJ/mol
  broken: C-C in CC(=O)CC(=O)CC=O 331, H-H in [H][H] (hydrogen) 435
  formed: C-H in O=CCC=O 373, C-H in CC(C)=O (acetone) 403

C=CCC(=N)CCC + F (hydrogen fluoride) -> CCCF + C=CCC=N: ΔH 65 kJ/mol
  broken: C-C in C=CCC(=N)CCC 371, F-H in F (hydrogen fluoride) 570
  formed: C-F in CCCF 474, C-H in C=CCC=N 402